Calculated positions (Å) and forces (eV/Å, ±0.009), a distorted molecule. Atoms in the order of the SMILES, hydrogens last

## CS(=O)(=O)/C(CN)=N/O

Energy above the relaxed shape: 0.265 eV

atom x y z Fx Fy Fz
C1 -1.404 1.996 0.513 -1.961 0.706 1.406
S2 -0.515 0.696 1.209 0.321 -1.230 0.287
O3 -1.387 -0.363 1.660 0.162 0.498 -0.503
O4 0.412 1.233 2.148 0.440 0.266 0.294
C5 0.432 0.012 -0.150 -0.069 -0.927 1.980
C6 1.169 -1.292 0.199 -0.140 0.647 -2.916
N7 0.454 -2.483 -0.214 -1.117 -0.177 -0.909
N8 0.330 0.619 -1.240 0.326 -0.013 -1.402
O9 1.084 -0.069 -2.233 -0.405 0.923 -0.551
H10 -2.012 2.414 1.402 0.850 -0.711 -1.443
H11 -2.057 1.604 -0.262 -0.030 0.173 0.023
H12 -0.742 2.758 0.164 0.416 0.308 -0.297
H13 1.347 -1.317 1.219 0.340 -0.081 1.947
H14 2.117 -1.281 -0.349 -0.082 0.154 0.296
H15 -0.449 -2.486 0.273 0.371 -0.176 -0.345
H16 0.248 -2.484 -1.247 0.384 0.186 1.589
H17 0.939 0.511 -3.005 0.197 -0.546 0.541